Proton affinities, computed (isolated molecules, 298.15 K, ±0.6 kcal/mol)

C=C(C)CC(=O)CF

| ion formed | atom | proton affinity (kcal/mol) |
| --- | --- | --- |
| C=C(C)CC(=[OH+])CF | O | 194.5 |

C=Cc1ccc2nc(OC(C)=O)[nH]c2c1

| ion formed | atom | proton affinity (kcal/mol) |
| --- | --- | --- |
| C=Cc1ccc2[nH+]c(OC(C)=O)[nH]c2c1 | N | 229.6 |

O=C(O)Cc1nccc(C(F)F)n1

| ion formed | atom | proton affinity (kcal/mol) |
| --- | --- | --- |
| O=C(O)Cc1nc(C(F)F)cc[nH+]1 | N | 218.1 |
| O=C(O)Cc1nccc(C(F)F)[nH+]1 | N | 216.7 |